**Electron affinities of radicals, computed (gas phase, 298.15 K, machine-learned potential, ±0.5 kcal/mol)**

| radical | anion | electron affinity (kcal/mol) |
| --- | --- | --- |
| CS(=O)[C]1COC(=O)C1C(C)(C)C | CS(=O)[C-]1COC(=O)C1C(C)(C)C | 51.4 |
| CS(=O)[C]1COC(=O)C1 | CS(=O)[C-]1COC(=O)C1 | 51.6 |
| CS(=O)C1COC(=O)[C]1C(C)(C)C | CS(=O)C1COC(=O)[C-]1C(C)(C)C | 53.1 |
| [CH2]S(=O)C1COC(=O)C1C(C)(C)C | [CH2-]S(=O)C1COC(=O)C1C(C)(C)C | 53.1 |
| [CH2]S(=O)C1COC(=O)C1 | [CH2-]S(=O)C1COC(=O)C1 | 53.5 |
| [CH2]S(=O)C1COC(=O)C1Cl | [CH2-]S(=O)C1COC(=O)C1Cl | 56.7 |
| [CH2]S(=O)C1COC(=O)C1C(F)F | [CH2-]S(=O)C1COC(=O)C1C(F)F | 56.9 |
| CS(=O)[C]1COC(=O)C1C(F)F | CS(=O)[C-]1COC(=O)C1C(F)F | 57.6 |
| CS(=O)C1[CH]C(=O)OC1 | CS(=O)C1[CH-]C(=O)OC1 | 57.8 |
| CS(=O)C1COC(=O)[C]1Cl | CS(=O)C1COC(=O)[C-]1Cl | 61.6 |
| CS(=O)C1COC(=O)[C]1C(F)F | CS(=O)C1COC(=O)[C-]1C(F)F | 72.8 |